Conformers, calculated (gas phase, atoms numbered as in the SMILES, hydrogens last, ±0.1 kcal/mol):

C[C@H]1C(=O)OC[C@@H]1CC(=O)O

conformer	shape	energy above the lowest (kcal/mol)
1	C6-C7-C8-C9 65°; C7-C8-C9-O10 -2°; C8-C9-O11-H21 180°	0.00
2	C6-C7-C8-C9 71°; C7-C8-C9-O10 1°; C8-C9-O11-H21 -180°	0.84
3	C6-C7-C8-C9 177°; C7-C8-C9-O10 -5°; C8-C9-O11-H21 180°	0.99
4	C6-C7-C8-C9 167°; C7-C8-C9-O10 -24°; C8-C9-O11-H21 177°	1.05

C[C@H]1C(=O)OC[C@H]1c1ccc([N+](=O)[O-])cc1

conformer	shape	energy above the lowest (kcal/mol)
1	C6-C7-C8-C9 -143°; C10-C11-N12-O13 0°	0.00
2	C6-C7-C8-C9 -2°; C10-C11-N12-O13 0°	1.94

C[C@H]1C(=O)OC[C@H]1c1ccccc1

conformer	shape	energy above the lowest (kcal/mol)
1	C6-C7-C8-C9 -142°	0.00
2	C6-C7-C8-C9 -2°	1.72

C[C@H]1C(=O)OC[C@@H]1c1ccccc1

conformer	shape	energy above the lowest (kcal/mol)
1	C6-C7-C8-C9 122°	0.00
2	C6-C7-C8-C9 -104°	0.83
3	C6-C7-C8-C9 142°	1.63

C[C@H]1COC(=O)[C@H]1C(N)=O

conformer	shape	energy above the lowest (kcal/mol)
1	C5-C7-C8-N9 -17°; C7-C8-N9-H18 -177°; hydrogen bond N9-H···O6 1.98 Å	0.00
2	C5-C7-C8-N9 -21°; C7-C8-N9-H18 -10°; hydrogen bond N9-H···O6 2.12 Å	3.58

C[C@H]1COC(=O)[C@H]1OC(F)(F)F

conformer	shape	energy above the lowest (kcal/mol)
1	C5-C7-O8-C9 -154°; C7-O8-C9-F10 63°	0.00
2	C5-C7-O8-C9 -121°; C7-O8-C9-F10 -179°	0.76
3	C5-C7-O8-C9 -74°; C7-O8-C9-F10 -139°	2.32
4	C5-C7-O8-C9 32°; C7-O8-C9-F10 -86°	4.83